**Tautomers, computed (isolated molecules, 298.15 K, from a machine-learned potential, ±0.8 kcal/mol)**

tautomer A: tautomer B; ΔH (A to B) (kcal/mol); ΔG (A to B) (kcal/mol); B at equilibrium (%)
C=CC(OC(O)=COc1ccccc1)C(C)(C)C: C=CC(OC(=O)COc1ccccc1)C(C)(C)C; -26.3; -26.1; >99